Computed geometry (gas phase, Å, at the energy minimum)

30
C13H13N3S
H 2.322 -4.658 1.779
S -0.249 3.666 1.249
H -1.719 0.124 -2.119
H 2.358 -2.431 -0.060
C -1.021 3.672 -3.207
H -0.080 4.008 -1.303
N -0.428 1.453 -0.298
H 1.234 -4.794 0.406
C -0.837 2.000 -1.519
N -1.662 2.872 -4.062
H -0.462 0.445 -0.272
H 0.619 -5.021 2.044
N 0.280 1.174 1.851
H -0.852 -0.735 3.285
C -1.885 1.624 -3.641
C 1.654 -2.067 0.677
C -0.586 3.303 -1.939
C 1.017 -2.974 1.527
H -0.835 4.681 -3.552
C -0.139 -1.109 2.563
C 0.125 -2.472 2.472
C 1.422 -0.703 0.775
C -1.499 1.145 -2.401
C 1.311 -4.444 1.434
C 0.514 -0.217 1.718
H 0.364 1.598 2.760
H 1.949 -0.008 0.136
H -2.406 0.972 -4.331
C -0.125 2.052 0.887
H -0.384 -3.156 3.139

Structure: Cc1ccc(NC(=S)Nc2ccncc2)cc1

18
C7H9FO
C 2.368 1.924 0.516
H 2.780 2.759 1.062
F 1.011 -2.322 -1.042
O -2.305 -1.602 -0.689
H -1.284 1.052 1.866
C -1.135 -1.264 -0.677
H -2.528 0.804 0.633
H -0.686 -2.880 -1.972
C 1.127 1.477 0.753
H 0.524 1.966 1.505
C -0.190 -1.974 -1.637
C -0.673 -0.162 0.193
C 0.564 0.355 0.029
C -1.699 0.337 1.164
H 2.996 1.456 -0.231
H -2.121 -0.498 1.721
H 0.027 -1.332 -2.492
H 1.222 -0.094 -0.704

Structure: C=C/C=C(\C)C(=O)CF

25
C6H6ClFN6O4S
C 2.601 -0.472 -0.145
C -5.068 1.089 -1.340
Cl 1.952 -1.704 2.974
O 4.741 -0.897 0.841
N 0.646 -0.158 -1.023
C -2.015 0.152 -0.274
N -5.997 0.894 -2.180
O -5.676 -0.149 -3.060
N 1.767 -0.102 0.883
O 4.473 -1.205 -1.338
C 0.547 0.059 0.270
N -3.102 0.816 -0.271
H -1.759 -0.603 -1.008
C 4.035 -0.866 -0.134
S -0.948 0.463 1.079
H 3.735 -1.113 -1.966
H 3.343 0.775 3.570
N 3.229 0.665 2.571
H 4.027 0.176 2.172
N 1.940 -0.501 -1.271
C 2.048 -0.019 2.312
H -5.171 1.862 -0.596
O -3.921 0.362 -1.320
H -6.451 -0.176 -3.625
F 1.026 0.652 2.880

Structure: N[C@](F)(Cl)n1c(S/C=N/O/C=N\O)nnc1C(=O)O